## Calculated enthalpies of homolysis (gas phase, 298.15 K, ±0.02 eV)

### CC(C)C1CC(N(C)C)CCC1=O

{"bond": "C-C", "radicals_formed": "[CH3] + C[CH]C1CC(N(C)C)CCC1=O", "enthalpy_of_homolysis_ev": 3.763}
{"bond": "C-C", "radicals_formed": "C[CH]C + CN(C)C1C[CH]C(=O)CC1", "enthalpy_of_homolysis_ev": 3.393}
{"bond": "C-N", "radicals_formed": "CC(C)C1C[CH]CCC1=O + C[N]C", "enthalpy_of_homolysis_ev": 3.355}
{"bond": "C-N", "radicals_formed": "C[N]C1CCC(=O)C(C(C)C)C1 + [CH3]", "enthalpy_of_homolysis_ev": 3.318}
{"bond": "C-H", "radicals_formed": "[CH2]C(C)C1CC(N(C)C)CCC1=O + [H]", "enthalpy_of_homolysis_ev": 4.389}
{"bond": "C-H", "radicals_formed": "C[C](C)C1CC(N(C)C)CCC1=O + [H]", "enthalpy_of_homolysis_ev": 4.174}
{"bond": "C-H", "radicals_formed": "CC(C)[C]1CC(N(C)C)CCC1=O + [H]", "enthalpy_of_homolysis_ev": 3.804}
{"bond": "C-H", "radicals_formed": "CC(C)C1[CH]C(N(C)C)CCC1=O + [H]", "enthalpy_of_homolysis_ev": 4.191}
{"bond": "C-H", "radicals_formed": "CC(C)C1C[C](N(C)C)CCC1=O + [H]", "enthalpy_of_homolysis_ev": 3.988}
{"bond": "C-H", "radicals_formed": "[CH2]N(C)C1CCC(=O)C(C(C)C)C1 + [H]", "enthalpy_of_homolysis_ev": 3.959}
{"bond": "C-H", "radicals_formed": "CC(C)C1CC(N(C)C)[CH]CC1=O + [H]", "enthalpy_of_homolysis_ev": 4.265}
{"bond": "C-H", "radicals_formed": "CC(C)C1CC(N(C)C)C[CH]C1=O + [H]", "enthalpy_of_homolysis_ev": 3.943}

### NCCOC(=O)c1cccc(F)c1

{"bond": "C-N", "radicals_formed": "[NH2] + [CH2]COC(=O)c1cccc(F)c1", "enthalpy_of_homolysis_ev": 3.773}
{"bond": "C-C", "radicals_formed": "[CH2]N + [CH2]OC(=O)c1cccc(F)c1", "enthalpy_of_homolysis_ev": 3.589}
{"bond": "C-O", "radicals_formed": "[CH2]CN + [O]C(=O)c1cccc(F)c1", "enthalpy_of_homolysis_ev": 3.942}
{"bond": "C-O", "radicals_formed": "NCC[O] + O=[C]c1cccc(F)c1", "enthalpy_of_homolysis_ev": 4.361}
{"bond": "C-C", "radicals_formed": "NCCO[C]=O + Fc1c[c]ccc1", "enthalpy_of_homolysis_ev": 4.640}
{"bond": "C-F", "radicals_formed": "NCCOC(=O)c1c[c]ccc1 + [F]", "enthalpy_of_homolysis_ev": 5.475}
{"bond": "N-H", "radicals_formed": "[NH]CCOC(=O)c1cccc(F)c1 + [H]", "enthalpy_of_homolysis_ev": 4.364}
{"bond": "C-H", "radicals_formed": "N[CH]COC(=O)c1cccc(F)c1 + [H]", "enthalpy_of_homolysis_ev": 3.856}
{"bond": "C-H", "radicals_formed": "NC[CH]OC(=O)c1cccc(F)c1 + [H]", "enthalpy_of_homolysis_ev": 4.255}
{"bond": "C-H", "radicals_formed": "NCCOC(=O)c1[c]ccc(F)c1 + [H]", "enthalpy_of_homolysis_ev": 4.959}
{"bond": "C-H", "radicals_formed": "NCCOC(=O)c1c[c]cc(F)c1 + [H]", "enthalpy_of_homolysis_ev": 4.911}
{"bond": "C-H", "radicals_formed": "NCCOC(=O)c1cc[c]c(F)c1 + [H]", "enthalpy_of_homolysis_ev": 5.002}
{"bond": "C-H", "radicals_formed": "NCCOC(=O)c1[c]c(F)ccc1 + [H]", "enthalpy_of_homolysis_ev": 5.024}

### c1ccc(COCC2CC2)cc1

{"bond": "C-C", "radicals_formed": "[c]1ccccc1 + [CH2]OCC1CC1", "enthalpy_of_homolysis_ev": 4.304}
{"bond": "C-O", "radicals_formed": "[CH2]c1ccccc1 + [O]CC1CC1", "enthalpy_of_homolysis_ev": 3.154}
{"bond": "C-O", "radicals_formed": "[O]Cc1ccccc1 + [CH2]C1CC1", "enthalpy_of_homolysis_ev": 3.619}
{"bond": "C-C", "radicals_formed": "[CH2]OCc1ccccc1 + [CH]1CC1", "enthalpy_of_homolysis_ev": 4.177}
{"bond": "C-H", "radicals_formed": "[c]1ccc(COCC2CC2)cc1 + [H]", "enthalpy_of_homolysis_ev": 4.892}
{"bond": "C-H", "radicals_formed": "[c]1cccc(COCC2CC2)c1 + [H]", "enthalpy_of_homolysis_ev": 4.876}
{"bond": "C-H", "radicals_formed": "[c]1ccccc1COCC1CC1 + [H]", "enthalpy_of_homolysis_ev": 4.881}
{"bond": "C-H", "radicals_formed": "[CH](OCC1CC1)c1ccccc1 + [H]", "enthalpy_of_homolysis_ev": 3.630}
{"bond": "C-H", "radicals_formed": "[CH](OCc1ccccc1)C1CC1 + [H]", "enthalpy_of_homolysis_ev": 4.086}
{"bond": "C-H", "radicals_formed": "c1ccc(COC[C]2CC2)cc1 + [H]", "enthalpy_of_homolysis_ev": 4.669}
{"bond": "C-H", "radicals_formed": "[CH]1CC1COCc1ccccc1 + [H]", "enthalpy_of_homolysis_ev": 4.723}

### C=CCOC(=O)C(N)c1ccccc1

{"bond": "C-C", "radicals_formed": "[CH]=C + [CH2]OC(=O)C(N)c1ccccc1", "enthalpy_of_homolysis_ev": 4.332}
{"bond": "C-O", "radicals_formed": "[CH2]C=C + NC(C([O])=O)c1ccccc1", "enthalpy_of_homolysis_ev": 3.227}
{"bond": "C-O", "radicals_formed": "C=CC[O] + NC([C]=O)c1ccccc1", "enthalpy_of_homolysis_ev": 4.355}
{"bond": "C-C", "radicals_formed": "C=CCO[C]=O + N[CH]c1ccccc1", "enthalpy_of_homolysis_ev": 3.201}
{"bond": "C-N", "radicals_formed": "C=CCOC(=O)[CH]c1ccccc1 + [NH2]", "enthalpy_of_homolysis_ev": 3.052}
{"bond": "C-C", "radicals_formed": "C=CCOC(=O)[CH]N + [c]1ccccc1", "enthalpy_of_homolysis_ev": 3.591}
{"bond": "C-H", "radicals_formed": "[CH]=CCOC(=O)C(N)c1ccccc1 + [H]", "enthalpy_of_homolysis_ev": 4.834}
{"bond": "C-H", "radicals_formed": "C=[C]COC(=O)C(N)c1ccccc1 + [H]", "enthalpy_of_homolysis_ev": 4.763}
{"bond": "C-H", "radicals_formed": "C=C[CH]OC(=O)C(N)c1ccccc1 + [H]", "enthalpy_of_homolysis_ev": 3.635}
{"bond": "C-H", "radicals_formed": "C=CCOC(=O)[C](N)c1ccccc1 + [H]", "enthalpy_of_homolysis_ev": 3.232}
{"bond": "N-H", "radicals_formed": "C=CCOC(=O)C([NH])c1ccccc1 + [H]", "enthalpy_of_homolysis_ev": 4.388}
{"bond": "C-H", "radicals_formed": "C=CCOC(=O)C(N)c1[c]cccc1 + [H]", "enthalpy_of_homolysis_ev": 4.907}
{"bond": "C-H", "radicals_formed": "C=CCOC(=O)C(N)c1c[c]ccc1 + [H]", "enthalpy_of_homolysis_ev": 4.885}
{"bond": "C-H", "radicals_formed": "C=CCOC(=O)C(N)c1cc[c]cc1 + [H]", "enthalpy_of_homolysis_ev": 4.898}